Conformers (calculated, gas phase, atoms numbered as in the SMILES, hydrogens last, ±0.1 kcal/mol):

CO[C@H]1OC[C@H]2CC[C@H](C(C)C)C[C@]2(Cl)O1

conformer: shape, energy above the lowest (kcal/mol)
1: C1-O2-C3-O4 173°; C8-C9-C10-C11 57°; O2 on C3 axial; C7 on C6 equatorial; C13 on C14 equatorial; Cl15 on C14 axial; C5 on C6 equatorial; C10 on C9 equatorial; Cl15 on C14 axial; O16 on C14 equatorial, 0.00
2: C1-O2-C3-O4 173°; C8-C9-C10-C11 166°; O2 on C3 axial; C7 on C6 equatorial; C13 on C14 equatorial; Cl15 on C14 axial; C5 on C6 equatorial; C10 on C9 equatorial; Cl15 on C14 axial; O16 on C14 equatorial, 0.16
3: C1-O2-C3-O4 65°; C8-C9-C10-C11 57°; O2 on C3 axial; C7 on C6 equatorial; C13 on C14 equatorial; Cl15 on C14 axial; C5 on C6 equatorial; C10 on C9 equatorial; Cl15 on C14 axial; O16 on C14 equatorial, 1.33
4: C1-O2-C3-O4 65°; C8-C9-C10-C11 167°; O2 on C3 axial; C7 on C6 equatorial; C13 on C14 equatorial; Cl15 on C14 axial; C5 on C6 equatorial; C10 on C9 equatorial; Cl15 on C14 axial; O16 on C14 equatorial, 1.49
5: C1-O2-C3-O4 65°; C8-C9-C10-C11 -59°; O2 on C3 axial; C7 on C6 equatorial; C13 on C14 equatorial; Cl15 on C14 axial; C5 on C6 equatorial; C10 on C9 equatorial; Cl15 on C14 axial; O16 on C14 equatorial, 1.59

CO[C@H]1OC[C@@H]2CC[C@@H](C(C)C)C[C@]2(Cl)O1

1: C1-O2-C3-O4 -59°; C8-C9-C10-C11 66°, 0.00
2: C1-O2-C3-O4 -59°; C8-C9-C10-C11 58°, 0.03
3: C1-O2-C3-O4 69°; C8-C9-C10-C11 180°, 2.69
4: C1-O2-C3-O4 69°; C8-C9-C10-C11 -68°, 2.77
5: C1-O2-C3-O4 173°; C8-C9-C10-C11 179°, 3.06

C=CCO[SiH2]c1ccc(OC)cc1

1: C1-C2-C3-O4 0°; C2-C3-O4-Si5 172°; C3-O4-Si5-C6 -58°; O4-Si5-C6-C7 129°; C8-C9-O10-C11 1°, 0.00
2: C1-C2-C3-O4 0°; C2-C3-O4-Si5 -169°; C3-O4-Si5-C6 57°; O4-Si5-C6-C7 -130°; C8-C9-O10-C11 -179°, 0.06
3: C1-C2-C3-O4 -1°; C2-C3-O4-Si5 174°; C3-O4-Si5-C6 56°; O4-Si5-C6-C7 -106°; C8-C9-O10-C11 -180°, 0.16
4: C1-C2-C3-O4 -2°; C2-C3-O4-Si5 148°; C3-O4-Si5-C6 59°; O4-Si5-C6-C7 -141°; C8-C9-O10-C11 -2°, 0.41
5: C1-C2-C3-O4 -119°; C2-C3-O4-Si5 106°; C3-O4-Si5-C6 -50°; O4-Si5-C6-C7 -65°; C8-C9-O10-C11 180°, 0.47